Calculated geometry (isolated molecules, Å, at the energy minimum):

23
C9H12O2
H -1.00 2.67 -2.29
O 1.89 -0.24 -0.10
C 3.88 -1.33 0.55
H 4.12 -1.57 -0.48
H -3.80 2.04 -0.03
H 1.91 -2.22 0.49
C -1.25 1.30 -0.98
O -1.73 2.28 -1.80
C -3.64 0.99 -0.28
H 4.30 -2.10 1.19
C 0.55 -0.02 -0.08
H 0.82 1.52 -1.54
C -0.36 -0.71 0.72
H 4.34 -0.38 0.81
C 2.38 -1.26 0.75
H -4.22 0.38 0.41
C -2.19 0.63 -0.20
H 2.14 -1.03 1.79
C -1.71 -0.37 0.64
H -4.03 0.83 -1.28
H -2.42 -0.91 1.26
C 0.10 0.99 -0.93
H -0.04 -1.49 1.38
SMILES: CCOc1ccc(C)c(O)c1

20
C5H11NO3
H 2.21 0.48 -1.10
H 1.95 2.14 -0.53
O -2.36 0.51 0.26
C 0.22 0.77 0.83
C 2.32 1.16 -0.25
H 1.98 -1.38 0.66
C -1.57 -0.16 -0.36
C 2.11 -0.59 1.40
O -0.25 -0.16 -0.21
H -0.25 0.48 1.77
H -3.81 -1.45 -0.69
O -1.88 -1.03 -1.33
H -3.38 -1.85 -2.38
H 3.17 -0.50 1.64
H -3.68 -0.16 -1.90
C -3.28 -1.12 -1.58
N 1.62 0.70 0.94
H 1.58 -0.87 2.31
H -0.10 1.77 0.55
H 3.38 1.25 -0.02
SMILES: COC(=O)OCN(C)C

32
C13H18O
C 2.18 1.53 -2.65
C 3.16 0.54 -2.65
H 3.54 -1.57 -2.49
C 0.46 -0.14 -2.30
O -0.45 -0.91 3.80
C 2.79 -0.79 -2.48
H -1.67 1.14 0.02
H 1.17 -2.16 -2.18
H -2.30 -1.21 -0.53
H 4.20 0.80 -2.79
H -1.91 1.85 2.76
C -1.12 1.10 2.77
H 0.56 -1.00 2.00
H -0.63 -1.71 -0.32
C -0.46 -1.11 2.38
H -0.40 0.86 4.83
H -0.01 0.64 0.27
H -1.62 0.32 -2.37
H -0.17 1.59 2.54
C -1.27 -0.87 -0.61
H -2.02 0.22 4.53
C 0.84 1.19 -2.48
C -0.98 -0.51 -2.07
C -1.36 -0.04 1.79
C -1.05 0.30 0.34
H -2.40 -0.37 1.87
C -1.03 0.36 4.10
H -0.80 -2.13 2.19
H -1.24 -1.36 -2.71
H 0.09 1.96 -2.48
C 1.45 -1.12 -2.31
H 2.46 2.57 -2.79
SMILES: c1ccc(CCC[C@@H]2CCOC2)cc1

21
C6H10N2O2S
H -0.50 1.99 2.16
O -0.73 -0.06 2.04
H -0.14 1.02 3.62
C -2.78 -1.09 -0.32
N -3.77 -0.79 -0.84
C -1.51 -1.44 0.31
H 2.55 1.41 -1.82
N -0.18 0.66 -0.04
C -0.05 1.08 2.54
C -0.74 -0.19 0.70
H 1.00 1.06 2.25
H -1.05 -0.07 -1.86
H 3.47 -0.07 -1.46
O 1.19 -1.80 -1.14
H -0.91 -2.02 -0.38
C -0.18 0.45 -1.46
H 2.35 0.59 -0.23
H -1.70 -2.03 1.20
C 2.53 0.46 -1.30
H -0.08 1.40 -1.99
S 1.24 -0.58 -1.98
SMILES: CO/C(CC#N)=N/C[S@@](C)=O

21
C6H10N2O2S
H 2.64 2.89 0.28
H 1.51 3.46 -0.97
H -0.05 1.88 -2.21
N -3.47 -2.18 1.22
H 1.06 -2.08 0.71
N -0.69 0.86 -0.50
C 0.16 0.97 -1.65
C 0.19 -2.46 0.18
H 0.88 2.62 0.48
C -0.80 -0.31 0.00
H -1.88 0.52 1.61
C -2.61 -1.41 1.27
C 1.70 2.69 -0.23
O -0.37 -1.42 -0.62
H 0.50 -3.23 -0.53
O 2.05 0.10 0.04
H -0.55 -2.88 0.85
C -1.51 -0.46 1.33
S 1.90 1.11 -1.05
H 0.16 0.10 -2.31
H -0.80 -0.78 2.09
SMILES: CO/C(CC#N)=N\C[S@@](C)=O

40
C15H19N5O
C 2.71 -1.09 1.43
H 3.54 -1.38 2.07
N 2.53 1.10 -2.34
C 2.99 -1.11 -0.11
H 3.92 0.88 -0.23
H 1.42 0.72 1.50
C -4.25 1.15 -1.39
C 1.49 -1.99 1.65
H -3.39 -0.66 -2.15
H -4.67 4.02 0.13
H 2.16 -2.89 -0.99
N -5.00 3.19 -0.34
N -0.22 -0.88 0.26
H -5.14 1.11 -2.00
C 0.72 -2.00 0.31
H -5.63 3.35 -1.10
C -4.05 2.22 -0.50
C 2.92 0.46 -0.10
C 2.47 0.44 1.37
C -2.05 1.35 0.18
H 3.06 1.04 2.05
H 2.20 1.92 -2.82
H -0.62 -0.93 4.54
H -1.17 1.49 0.80
C -1.13 -0.82 -0.76
C 0.68 -1.61 2.80
C 1.83 -1.88 -0.74
C -3.29 0.17 -1.47
H 0.16 -2.93 0.18
H -0.51 -0.51 1.15
H 1.85 -3.01 1.80
N 2.04 1.18 -0.99
H 2.14 0.29 -2.82
O -1.08 -1.57 -1.72
H 1.11 0.79 -0.92
H 1.44 -1.45 -1.66
H 3.95 -1.50 -0.43
N -2.96 2.32 0.27
C -2.16 0.25 -0.65
C -0.02 -1.24 3.71
SMILES: C#C[C@@H]1[C@@H]2C[C@H](NN)[C@@H]2C[C@@H]1NC(=O)c1ccc(N)nc1